Enthalpies of isomers (calculated, gas phase, 298.15 K, machine-learned potential, ±0.012 eV)

C14H25N3S2Si:

isomer,enthalpy above the lowest of these (eV)
C[Si](C)(C)[C@]1(S[C@@H]2CCCS2)CCCCc2nn[nH]c21,0.003
C[Si](C)(C)[C@]1(S[C@H]2CCCS2)CCCCc2nn[nH]c21,0.000

C14H16ClN:

isomer,enthalpy above the lowest of these (eV)
C=CC/C=C/N[C@H](C=C)c1ccc(Cl)cc1,0.012
C=CC/C=C\N[C@H](C=C)c1ccc(Cl)cc1,0.000